# Conformers, computed (gas phase, atoms numbered as in the SMILES, hydrogens last, ±0.1 kcal/mol)

## N#C/C=C\[C@@H]1C[C@@H]1c1ccc([N+](=O)[O-])cc1

conformer: shape, relative energy (kcal/mol)
- 1: C3-C4-C5-C6 -148°; C6-C7-C8-C9 -149°; C10-C11-N12-O13 -180°, 0.00
- 2: C3-C4-C5-C6 -16°; C6-C7-C8-C9 178°; C10-C11-N12-O13 0°, 1.74
- 3: C3-C4-C5-C6 -13°; C6-C7-C8-C9 4°; C10-C11-N12-O13 1°, 1.77

## N#C/C=C\[C@@H]1C[C@H]1c1ccc([N+](=O)[O-])cc1

- 1: C3-C4-C5-C6 -151°; C6-C7-C8-C9 -64°; C10-C11-N12-O13 1°, 0.00
- 2: C3-C4-C5-C6 108°; C6-C7-C8-C9 21°; C10-C11-N12-O13 -1°, 0.70
- 3: C3-C4-C5-C6 -31°; C6-C7-C8-C9 -150°; C10-C11-N12-O13 -178°, 1.38
- 4: C3-C4-C5-C6 34°; C6-C7-C8-C9 -54°; C10-C11-N12-O13 0°, 2.15
- 5: C3-C4-C5-C6 -71°; C6-C7-C8-C9 125°; C10-C11-N12-O13 -180°, 3.56

## CSCNC(=O)NCCO

- 1: C1-S2-C3-N4 67°; S2-C3-N4-C5 -95°; C3-N4-C5-O6 -17°; N4-C5-N7-C8 168°; C5-N7-C8-C9 82°; hydrogen bond O10-H···O6 1.86 Å, 0.00
- 2: C1-S2-C3-N4 -57°; S2-C3-N4-C5 -78°; C3-N4-C5-O6 -159°; N4-C5-N7-C8 170°; C5-N7-C8-C9 71°; hydrogen bond O10-H···O6 1.85 Å, 0.64
- 3: C1-S2-C3-N4 -70°; S2-C3-N4-C5 95°; C3-N4-C5-O6 10°; N4-C5-N7-C8 -25°; C5-N7-C8-C9 101°; hydrogen bond N4-H···O10 2.08 Å, 1.23
- 4: C1-S2-C3-N4 -67°; S2-C3-N4-C5 97°; C3-N4-C5-O6 14°; N4-C5-N7-C8 -169°; C5-N7-C8-C9 -87°, 1.34
- 5: C1-S2-C3-N4 58°; S2-C3-N4-C5 81°; C3-N4-C5-O6 157°; N4-C5-N7-C8 -172°; C5-N7-C8-C9 80°, 1.96

## C=CO[C@@H](/C=C/C(=O)O)c1ccc(OC)cc1

- 1: C1-C2-O3-C4 3°; C2-O3-C4-C5 165°; O3-C4-C5-C6 3°; C5-C6-C7-O8 1°; C6-C7-O9-H24 -180°, 0.00
- 2: C1-C2-O3-C4 3°; C2-O3-C4-C5 165°; O3-C4-C5-C6 4°; C5-C6-C7-O8 2°; C6-C7-O9-H24 -180°, 0.04
- 3: C1-C2-O3-C4 3°; C2-O3-C4-C5 162°; O3-C4-C5-C6 134°; C5-C6-C7-O8 -1°; C6-C7-O9-H24 -180°, 0.51
- 4: C1-C2-O3-C4 3°; C2-O3-C4-C5 165°; O3-C4-C5-C6 -127°; C5-C6-C7-O8 2°; C6-C7-O9-H24 180°, 0.85
- 5: C1-C2-O3-C4 -6°; C2-O3-C4-C5 81°; O3-C4-C5-C6 8°; C5-C6-C7-O8 1°; C6-C7-O9-H24 180°, 0.89

## CP(C)[C@@H]1CCc2cnc(C(=O)O)nc21

- 1: C1-P2-C4-C5 -75°; N9-C10-C11-O12 -179°; C10-C11-O13-H28 0°; hydrogen bond O13-H···N9 1.97 Å, 0.00
- 2: C1-P2-C4-C5 -176°; N9-C10-C11-O12 -178°; C10-C11-O13-H28 0°; hydrogen bond O13-H···N9 1.97 Å, 0.10
- 3: C1-P2-C4-C5 79°; N9-C10-C11-O12 -2°; C10-C11-O13-H28 0°; hydrogen bond O13-H···N14 1.96 Å, 1.21
- 4: C1-P2-C4-C5 -161°; N9-C10-C11-O12 1°; C10-C11-O13-H28 0°; hydrogen bond O13-H···N14 1.97 Å, 2.07
- 5: C1-P2-C4-C5 84°; N9-C10-C11-O12 -1°; C10-C11-O13-H28 0°; hydrogen bond O13-H···N14 1.97 Å, 2.67

## NC=C=CCc1ccccc1

- 1: H12-N1-C2-C3 142°; C3-C4-C5-C6 -115°; C4-C5-C6-C7 77°, 0.00
- 2: H12-N1-C2-C3 142°; C3-C4-C5-C6 117°; C4-C5-C6-C7 -72°, 0.09
- 3: H12-N1-C2-C3 -15°; C3-C4-C5-C6 -119°; C4-C5-C6-C7 -109°, 0.18